# Calculated isomers (isolated molecules, 298.15 K, machine-learned potential, ±0.01 eV)

## C11H19NO2S

isomer: ΔH relative to the lowest isomer listed (eV)
O=C(O)[C@]12CCCSCC[C@H]1CCCN2: 0.015
O=C(O)[C@]12CCCSCC[C@@H]1CCCN2: 0.000

## C8H12O2

C=CC[C@H]1CC[C@H]1C(=O)O: 0.032
C=CC[C@H]1CC[C@@H]1C(=O)O: 0.000